**Tautomers, calculated (isolated molecules, 298.15 K, machine-learned potential, ±1.5 kJ/mol)**

| tautomer A | tautomer B | ΔH (A to B) (kJ/mol) | ΔG (A to B) (kJ/mol) |
| --- | --- | --- | --- |
| OC=CCCBr | O=CCCCBr | -37 | -37 |
| OC=CCCC(F)F | O=CCCCC(F)F | -31 | -34 |
| OC=CCCC1CO1 | O=CCCCC1CO1 | -29 | -31 |